Calculated forces (kcal/mol/Å, ±0.2) and positions (Å), distorted molecules. Atoms in the order of the SMILES, hydrogens last

C=CN(C)CC(C)C

Energy above the relaxed shape: 143.1 kcal/mol

| atom | Fx (kcal/mol/Å) | Fy (kcal/mol/Å) | Fz (kcal/mol/Å) | x (Å) | y (Å) | z (Å) |
| --- | --- | --- | --- | --- | --- | --- |
| C1 | 43.8 | -18.3 | 19.7 | -0.650 | 1.778 | -2.423 |
| C2 | -219.8 | 239.8 | 181.1 | 0.368 | 1.096 | -1.733 |
| N3 | -49.9 | -15.7 | -41.4 | 0.626 | 1.269 | -0.294 |
| C4 | -2.5 | -189.5 | 73.7 | -0.372 | 2.159 | 0.442 |
| C5 | -137.0 | 42.5 | 28.9 | 0.999 | -0.011 | 0.415 |
| C6 | -54.4 | 212.2 | 63.4 | 0.036 | -1.151 | 0.953 |
| C7 | 25.1 | -158.6 | -80.4 | 0.671 | -1.987 | 1.923 |
| C8 | -42.6 | -52.2 | 35.1 | -0.824 | -1.520 | -0.135 |
| H9 | 4.4 | -2.5 | 15.9 | -1.360 | 2.519 | -2.086 |
| H10 | 4.9 | -8.8 | -3.6 | -0.690 | 1.691 | -3.497 |
| H11 | 161.7 | -192.1 | -149.2 | 0.801 | 0.528 | -2.254 |
| H12 | 5.1 | 104.3 | -31.7 | -0.475 | 3.007 | -0.046 |
| H13 | -14.6 | 38.7 | -60.0 | -0.062 | 1.952 | 1.589 |
| H14 | 40.3 | 15.9 | -0.3 | -1.446 | 1.672 | 0.400 |
| H15 | 58.7 | 32.4 | 106.5 | 1.619 | 0.396 | 1.056 |
| H16 | 104.8 | -82.6 | -115.7 | 1.655 | -0.330 | -0.189 |
| H17 | 51.7 | -31.5 | -49.3 | -0.853 | -0.446 | 1.771 |
| H18 | -10.6 | 7.1 | 13.7 | 1.446 | -1.654 | 2.586 |
| H19 | 9.5 | 27.9 | 27.1 | 1.245 | -2.699 | 1.150 |
| H20 | 8.5 | 49.6 | 31.9 | 0.054 | -2.962 | 2.081 |
| H21 | -10.3 | 51.4 | -10.5 | -1.369 | -0.823 | -0.675 |
| H22 | 34.1 | -47.2 | -49.6 | -0.304 | -2.038 | -0.837 |
| H23 | -10.6 | -22.7 | -5.4 | -1.599 | -2.118 | 0.310 |

C#C[C@H]1C=CCC[C@@H]1Cc1ccccc1

Energy above the relaxed shape: 243.2 kcal/mol

| atom | Fx (kcal/mol/Å) | Fy (kcal/mol/Å) | Fz (kcal/mol/Å) | x (Å) | y (Å) | z (Å) |
| --- | --- | --- | --- | --- | --- | --- |
| C1 | 101.0 | 347.3 | -174.5 | 0.828 | -4.040 | 0.893 |
| C2 | -17.6 | -181.7 | 127.1 | 1.114 | -2.895 | 0.159 |
| C3 | -3.3 | 51.8 | 130.9 | 1.795 | -1.656 | -0.320 |
| C4 | 40.3 | -66.0 | -165.5 | 2.342 | -1.798 | -1.576 |
| C5 | -19.8 | 75.4 | -14.3 | 2.060 | -1.077 | -2.664 |
| C6 | 5.1 | 18.6 | -113.4 | 1.310 | 0.261 | -2.465 |
| C7 | -40.2 | 16.1 | 133.0 | 1.125 | 0.687 | -1.136 |
| C8 | 20.3 | -134.2 | -31.5 | 0.616 | -0.430 | -0.215 |
| C9 | 86.9 | 277.2 | -22.8 | 0.242 | -0.344 | 1.223 |
| C10 | -150.9 | -176.6 | -34.3 | -0.801 | 0.827 | 1.319 |
| C11 | 121.9 | 106.3 | 7.0 | -0.859 | 2.120 | 1.627 |
| C12 | -96.4 | -302.5 | -56.4 | -1.875 | 3.107 | 1.599 |
| C13 | 197.8 | -10.3 | 8.8 | -3.316 | 2.370 | 1.407 |
| C14 | 27.9 | -75.9 | -63.5 | -3.384 | 1.004 | 1.285 |
| C15 | 67.2 | 261.8 | 67.5 | -2.284 | 0.073 | 0.984 |
| H16 | -54.3 | -151.4 | 49.0 | 0.552 | -4.892 | 1.171 |
| H17 | -75.5 | -29.1 | -22.4 | 2.864 | -1.283 | 0.362 |
| H18 | -8.4 | 18.2 | 46.4 | 2.854 | -2.724 | -2.024 |
| H19 | -1.8 | -10.8 | 34.9 | 2.391 | -1.217 | -3.729 |
| H20 | 11.0 | -20.1 | -15.9 | 0.248 | 0.262 | -2.788 |
| H21 | -5.9 | -51.3 | 35.8 | 1.693 | 1.178 | -3.159 |
| H22 | 25.1 | 9.8 | -11.2 | 1.908 | 1.065 | -0.498 |
| H23 | -2.7 | 17.6 | -7.1 | 0.336 | 1.418 | -1.051 |
| H24 | 20.0 | 37.6 | -13.8 | -0.246 | -1.116 | -0.576 |
| H25 | -27.5 | -109.7 | 64.7 | 0.234 | -1.130 | 1.788 |
| H26 | -26.3 | -43.6 | -30.2 | 1.128 | 0.339 | 1.797 |
| H27 | -70.9 | -13.2 | 1.0 | 0.333 | 2.510 | 1.761 |
| H28 | 0.3 | 186.0 | 44.2 | -2.046 | 3.996 | 1.812 |
| H29 | -96.5 | 64.4 | 11.5 | -4.079 | 2.953 | 1.577 |
| H30 | -16.2 | 12.1 | 18.8 | -4.296 | 0.492 | 0.987 |
| H31 | -10.7 | -123.9 | -3.8 | -2.336 | -0.893 | 1.057 |

Cc1ccc(O)cc1

Energy above the relaxed shape: 88.7 kcal/mol

| atom | Fx (kcal/mol/Å) | Fy (kcal/mol/Å) | Fz (kcal/mol/Å) | x (Å) | y (Å) | z (Å) |
| --- | --- | --- | --- | --- | --- | --- |
| C1 | -154.6 | -40.9 | 35.8 | 2.044 | 1.211 | 0.963 |
| C2 | 0.4 | 52.7 | 86.7 | 0.781 | 0.447 | 0.251 |
| C3 | 131.9 | 12.1 | -30.8 | -0.541 | 0.615 | 0.905 |
| C4 | -106.7 | -111.6 | -78.6 | -1.566 | 0.020 | 0.388 |
| C5 | 313.7 | 219.1 | 154.9 | -1.490 | -0.946 | -0.728 |
| O6 | -338.3 | -182.8 | -110.7 | -2.254 | -1.575 | -1.317 |
| C7 | -21.6 | -59.4 | -72.2 | -0.180 | -1.004 | -1.305 |
| C8 | 105.0 | 71.2 | 10.4 | 0.919 | -0.415 | -0.816 |
| H9 | 99.0 | 29.1 | -92.1 | 2.669 | 1.491 | 0.286 |
| H10 | -16.6 | 13.9 | -2.1 | 1.750 | 2.088 | 1.509 |
| H11 | 32.3 | -37.2 | 26.8 | 2.370 | 0.599 | 1.725 |
| H12 | 8.5 | 25.6 | 28.4 | -0.727 | 1.199 | 1.746 |
| H13 | -14.3 | 10.2 | 11.2 | -2.541 | 0.037 | 0.827 |
| H14 | 64.2 | 1.7 | -36.8 | -3.201 | -1.606 | -0.852 |
| H15 | -20.9 | 19.1 | 46.1 | 0.001 | -1.592 | -2.301 |
| H16 | -82.0 | -22.8 | 22.8 | 2.076 | -0.313 | -1.308 |